Reaction thermochemistry (computed, isolated molecules, 298.15 K, ±0.03 eV):

{"reaction": "NCCC(=O)CC(N)=O + CO → COC(O)(CCN)CC(N)=O", "type": "addition of methanol to the carbonyl group", "reaction_enthalpy_ev": -0.502}